# Effects of one substituent (computed, isolated molecules, 298.15 K, machine-learned potential, ±2 kJ/mol)

## Bond dissociation enthalpy

| substituent | molecule | product | bond dissociation enthalpy (kJ/mol) |
| --- | --- | --- | --- |
| H | CN(C)C(=O)CCC=O | CN(C)[C]=O + [CH2]CC=O | 361 |
| hydroxy | CN(C)C(=O)CCC(=O)O | CN(C)[C]=O + [CH2]CC(=O)O | 361 |
| bromo | CN(C)C(=O)CCC(=O)Br | CN(C)[C]=O + [CH2]CC(=O)Br | 362 |
| methylsulfonyl | CN(C)C(=O)CCC(=O)S(C)(=O)=O | CN(C)[C]=O + [CH2]CC(=O)S(C)(=O)=O | 365 |
| 4-cyanophenyl | CN(C)C(=O)CCC(=O)c1ccc(C#N)cc1 | CN(C)[C]=O + [CH2]CC(=O)c1ccc(C#N)cc1 | 365 |
| methyl | CC(=O)CCC(=O)N(C)C | [CH2]CC(C)=O + CN(C)[C]=O | 366 |
| amino | CN(C)C(=O)CCC(N)=O | CN(C)[C]=O + [CH2]CC(N)=O | 369 |

## Deprotonation enthalpy

| substituent | molecule | product | deprotonation enthalpy (kJ/mol) |
| --- | --- | --- | --- |
| formyl | O=CCC(=O)NO | O=C[CH-]C(=O)NO | 1386 |
| carboxy | O=C(O)CC(=O)NO | O=C(O)[CH-]C(=O)NO | 1391 |
| methylsulfonyl | CS(=O)(=O)CC(=O)NO | CS(=O)(=O)[CH-]C(=O)NO | 1414 |
| cyano | N#CCC(=O)NO | N#C[CH-]C(=O)NO | 1420 |
| carbamoyl | NC(=O)CC(=O)NO | NC(=O)[CH-]C(=O)NO | 1422 |
| 4-chlorophenyl | O=C(Cc1ccc(Cl)cc1)NO | O=C([CH-]c1ccc(Cl)cc1)NO | 1435 |
| trifluoromethyl | O=C(CC(F)(F)F)NO | O=C([CH-]C(F)(F)F)NO | 1447 |
| difluoromethyl | O=C(CC(F)F)NO | O=C([CH-]C(F)F)NO | 1454 |
| 2-thienyl | O=C(Cc1cccs1)NO | O=C([CH-]c1cccs1)NO | 1456 |
| phenyl | O=C(Cc1ccccc1)NO | O=C([CH-]c1ccccc1)NO | 1457 |
| vinyl | C=CCC(=O)NO | C=C[CH-]C(=O)NO | 1462 |
| 4-methylphenyl | Cc1ccc(CC(=O)NO)cc1 | Cc1ccc([CH-]C(=O)NO)cc1 | 1462 |
| carboxymethyl | O=C(O)CCC(=O)NO | O=C(O)C[CH-]C(=O)NO | 1462 |
| silyl | O=C(C[SiH3])NO | O=C([CH-][SiH3])NO | 1464 |
| cyanomethyl | N#CCCC(=O)NO | N#CC[CH-]C(=O)NO | 1468 |
| propynyl | CC#CCC(=O)NO | CC#C[CH-]C(=O)NO | 1469 |
| mercapto | O=C(CS)NO | O=C([CH-]S)NO | 1473 |
| isopropenyl | C=C(C)CC(=O)NO | C=C(C)[CH-]C(=O)NO | 1473 |
| dimethylphosphino | CP(C)CC(=O)NO | CP(C)[CH-]C(=O)NO | 1473 |
| trifluoromethoxy | O=C(COC(F)(F)F)NO | O=C([CH-]OC(F)(F)F)NO | 1478 |
| fluoromethyl | O=C(CCF)NO | O=C([CH-]CF)NO | 1480 |
| acetamido | CC(=O)NCC(=O)NO | CC(=O)N[CH-]C(=O)NO | 1483 |
| bromo | O=C(CBr)NO | O=C([CH-]Br)NO | 1484 |
| oxiranyl | O=C(CC1CO1)NO | O=C([CH-]C1CO1)NO | 1488 |
| chloro | O=C(CCl)NO | O=C([CH-]Cl)NO | 1488 |
| hydroxymethyl | O=C(CCO)NO | O=C([CH-]CO)NO | 1496 |
| phenoxy | O=C(COc1ccccc1)NO | O=C([CH-]Oc1ccccc1)NO | 1498 |
| methoxymethyl | COCCC(=O)NO | COC[CH-]C(=O)NO | 1500 |
| acetoxy | CC(=O)OCC(=O)NO | CC(=O)O[CH-]C(=O)NO | 1504 |
| propargyl | C#CCCC(=O)NO | C#CC[CH-]C(=O)NO | 1507 |
| benzyl | O=C(CCc1ccccc1)NO | O=C([CH-]Cc1ccccc1)NO | 1507 |
| allyl | C=CCCC(=O)NO | C=CC[CH-]C(=O)NO | 1513 |
| aminomethyl | NCCC(=O)NO | NC[CH-]C(=O)NO | 1516 |
| tert-butyl | CC(C)(C)CC(=O)NO | CC(C)(C)[CH-]C(=O)NO | 1517 |
| isopropyl | CC(C)CC(=O)NO | CC(C)[CH-]C(=O)NO | 1522 |
| ethyl | CCCC(=O)NO | CC[CH-]C(=O)NO | 1525 |
| dimethylamino | CN(C)CC(=O)NO | CN(C)[CH-]C(=O)NO | 1525 |
| hydroxy | O=C(CO)NO | O=C([CH-]O)NO | 1525 |
| amino | NCC(=O)NO | N[CH-]C(=O)NO | 1528 |
| methoxy | COCC(=O)NO | CO[CH-]C(=O)NO | 1529 |

## Hydrogenation of the C=O bond with [H][H]

| substituent | molecule | product | reaction enthalpy (kJ/mol) |
| --- | --- | --- | --- |
| fluoro | O=C(CF)c1cccc(Br)c1 | OC(CF)c1cccc(Br)c1 | -76 |
| nitro | O=C(C[N+](=O)[O-])c1cccc(Br)c1 | O=[N+]([O-])CC(O)c1cccc(Br)c1 | -75 |
| chloro | O=C(CCl)c1cccc(Br)c1 | OC(CCl)c1cccc(Br)c1 | -74 |
| carboxy | O=C(O)CC(=O)c1cccc(Br)c1 | O=C(O)CC(O)c1cccc(Br)c1 | -73 |
| methoxy | COCC(=O)c1cccc(Br)c1 | COCC(O)c1cccc(Br)c1 | -73 |
| methoxycarbonyl | COC(=O)CC(=O)c1cccc(Br)c1 | COC(=O)CC(O)c1cccc(Br)c1 | -71 |
| bromo | O=C(CBr)c1cccc(Br)c1 | OC(CBr)c1cccc(Br)c1 | -71 |
| dimethylamino | CN(C)CC(=O)c1cccc(Br)c1 | CN(C)CC(O)c1cccc(Br)c1 | -70 |
| cyano | N#CCC(=O)c1cccc(Br)c1 | N#CCC(O)c1cccc(Br)c1 | -69 |
| trifluoromethyl | O=C(CC(F)(F)F)c1cccc(Br)c1 | OC(CC(F)(F)F)c1cccc(Br)c1 | -68 |
| methylsulfonyl | CS(=O)(=O)CC(=O)c1cccc(Br)c1 | CS(=O)(=O)CC(O)c1cccc(Br)c1 | -68 |
| acetoxy | CC(=O)OCC(=O)c1cccc(Br)c1 | CC(=O)OCC(O)c1cccc(Br)c1 | -67 |
| mercapto | O=C(CS)c1cccc(Br)c1 | OC(CS)c1cccc(Br)c1 | -67 |
| ethynyl | C#CCC(=O)c1cccc(Br)c1 | C#CCC(O)c1cccc(Br)c1 | -66 |
| carbamoyl | NC(=O)CC(=O)c1cccc(Br)c1 | NC(=O)CC(O)c1cccc(Br)c1 | -65 |
| amino | NCC(=O)c1cccc(Br)c1 | NCC(O)c1cccc(Br)c1 | -64 |
| acetamido | CC(=O)NCC(=O)c1cccc(Br)c1 | CC(=O)NCC(O)c1cccc(Br)c1 | -63 |
| methylthio | CSCC(=O)c1cccc(Br)c1 | CSCC(O)c1cccc(Br)c1 | -62 |
| aminomethyl | NCCC(=O)c1cccc(Br)c1 | NCCC(O)c1cccc(Br)c1 | -62 |
| phenyl | O=C(Cc1ccccc1)c1cccc(Br)c1 | OC(Cc1ccccc1)c1cccc(Br)c1 | -61 |
| vinyl | C=CCC(=O)c1cccc(Br)c1 | C=CCC(O)c1cccc(Br)c1 | -59 |
| cyclopropyl | O=C(CC1CC1)c1cccc(Br)c1 | OC(CC1CC1)c1cccc(Br)c1 | -58 |
| benzyl | O=C(CCc1ccccc1)c1cccc(Br)c1 | OC(CCc1ccccc1)c1cccc(Br)c1 | -56 |
| hydroxy | O=C(CO)c1cccc(Br)c1 | OCC(O)c1cccc(Br)c1 | -56 |
| ethyl | CCCC(=O)c1cccc(Br)c1 | CCCC(O)c1cccc(Br)c1 | -54 |
| methyl | CCC(=O)c1cccc(Br)c1 | CCC(O)c1cccc(Br)c1 | -53 |
| isopropyl | CC(C)CC(=O)c1cccc(Br)c1 | CC(C)CC(O)c1cccc(Br)c1 | -53 |
| H | CC(=O)c1cccc(Br)c1 | CC(O)c1cccc(Br)c1 | -53 |
| hydroxymethyl | O=C(CCO)c1cccc(Br)c1 | OCCC(O)c1cccc(Br)c1 | -52 |
| tert-butyl | CC(C)(C)CC(=O)c1cccc(Br)c1 | CC(C)(C)CC(O)c1cccc(Br)c1 | -51 |